Enthalpies of homolysis of c1ccc2nonc2c1, calculated (gas phase, 298.15 K, machine-learned potential, ±0.5 kcal/mol):

bond: radicals formed | enthalpy of homolysis (kcal/mol)
C-H: [c]1ccc2nonc2c1 + [H] | 113.3
C-H: [c]1cccc2nonc12 + [H] | 115.3